# Tautomers, computed (gas phase, 298.15 K, ±0.03 eV)

tautomer A	tautomer B	ΔH (A to B) (eV)	ΔG (A to B) (eV)
CSc1ccc2ccc(S)cc2n1	CSc1ccc2c(n1)CC(=S)C=C2	0.717	0.717
CSc1ccc2ccc(S)cc2n1	CSc1ccc2ccc(=S)cc-2[nH]1	0.890	0.894
Cc1ccc2ccc(C(=O)O)cc2n1	C=C1C=Cc2ccc(C(=O)O)cc2N1	0.638	0.661
Cc1ccc2ccc(C(C)(C)C)cc2n1	C=C1C=Cc2ccc(C(C)(C)C)cc2N1	0.645	0.667
Cc1ccc2ccc(C(C)C)cc2n1	C=C1C=Cc2ccc(C(C)C)cc2N1	0.671	0.693
Cc1ccc2ccc(C(F)(F)F)cc2n1	C=C1C=Cc2ccc(C(F)(F)F)cc2N1	0.656	0.677
Cc1ccc2ccc(C)nc2c1	C=C1C=Cc2ccc(C)cc2N1	0.672	0.685
Cc1ccc2ccc(C3CC3)cc2n1	C=C1C=Cc2ccc(C3CC3)cc2N1	0.667	0.690
Cc1ccc2ccc(CN)cc2n1	C=C1C=Cc2ccc(CN)cc2N1	0.664	0.683